**Calculated conformers (isolated molecules, atoms numbered as in the SMILES, hydrogens last, ±0.4 kJ/mol)**

CO/C=C\[C@H]1C[C@@H]1C1CCC1:

{"conformer": "1", "shape": "C1-O2-C3-C4 -171°; C3-C4-C5-C6 149°; C6-C7-C8-C9 94°", "relative_energy_kj_per_mol": 0.0}
{"conformer": "2", "shape": "C1-O2-C3-C4 180°; C3-C4-C5-C6 -122°; C6-C7-C8-C9 -163°", "relative_energy_kj_per_mol": 5.5}
{"conformer": "3", "shape": "C1-O2-C3-C4 -177°; C3-C4-C5-C6 -152°; C6-C7-C8-C9 95°", "relative_energy_kj_per_mol": 6.4}
{"conformer": "4", "shape": "C1-O2-C3-C4 -164°; C3-C4-C5-C6 -35°; C6-C7-C8-C9 -37°", "relative_energy_kj_per_mol": 8.0}

CO/C=C/[C@H]1C[C@H]1C=O:

{"conformer": "1", "shape": "C1-O2-C3-C4 -1°; C3-C4-C5-C6 34°; C6-C7-C8-O9 -149°", "relative_energy_kj_per_mol": 0.0}
{"conformer": "2", "shape": "C1-O2-C3-C4 1°; C3-C4-C5-C6 -118°; C6-C7-C8-O9 -151°", "relative_energy_kj_per_mol": 4.5}
{"conformer": "3", "shape": "C1-O2-C3-C4 -172°; C3-C4-C5-C6 32°; C6-C7-C8-O9 -145°", "relative_energy_kj_per_mol": 9.6}
{"conformer": "4", "shape": "C1-O2-C3-C4 -174°; C3-C4-C5-C6 -119°; C6-C7-C8-O9 -154°", "relative_energy_kj_per_mol": 11.8}

19
CO/C=C/[C@H]1C[C@H]1C=O conformer 1, 0.0 kJ/mol
C 1.1462 0.2819 2.8995
O 1.8943 -0.2445 1.8194
C 1.3779 -0.0359 0.5890
C 0.2441 0.5981 0.2735
C -0.1899 0.7738 -1.1353
C 0.0789 -0.2508 -2.1797
C -1.3490 -0.0298 -1.7189
C -1.9658 -1.0851 -0.8983
O -3.1487 -1.3386 -0.8986
H 1.6967 0.0345 3.8002
H 0.1523 -0.1674 2.9381
H 1.0484 1.3653 2.8115
H 2.0175 -0.4645 -0.1701
H -0.3815 1.0359 1.0394
H -0.1931 1.7986 -1.4849
H 0.3271 0.0730 -3.1779
H 0.5409 -1.1769 -1.8686
H -2.0288 0.4878 -2.3785
H -1.2674 -1.6554 -0.2600

19
CO/C=C/[C@H]1C[C@H]1C=O conformer 2, 4.5 kJ/mol
C 2.3090 0.3671 -2.1264
O 1.1167 -0.3823 -2.2626
C 0.4219 -0.5960 -1.1251
C 0.7227 -0.1728 0.1072
C -0.1070 -0.5142 1.2930
C -0.7780 0.5495 2.0944
C -1.6268 -0.4176 1.2963
C -2.3487 0.1247 0.1291
O -3.3917 -0.3283 -0.2837
H 2.7376 0.4407 -3.1198
H 3.0093 -0.1358 -1.4574
H 2.0963 1.3658 -1.7403
H -0.4678 -1.1774 -1.3274
H 1.6236 0.3958 0.2946
H 0.2549 -1.3509 1.8777
H -0.7223 1.5588 1.7102
H -0.8033 0.4628 3.1691
H -2.1625 -1.1907 1.8264
H -1.8839 1.0007 -0.3554

19
CO/C=C/[C@H]1C[C@H]1C=O conformer 3, 9.6 kJ/mol
C 0.5042 -2.8989 -1.8087
O 0.1685 -1.5265 -1.9218
C -0.1930 -0.9494 -0.7488
C -0.6882 0.2863 -0.6922
C -1.0787 0.9362 0.5810
C -0.3685 0.6546 1.8578
C -0.2216 2.0242 1.2211
C 1.0849 2.3542 0.6278
O 1.5726 3.4613 0.6409
H 0.8283 -3.2222 -2.7920
H 1.3167 -3.0437 -1.0945
H -0.3605 -3.4876 -1.4993
H -0.0404 -1.5501 0.1426
H -0.8381 0.8314 -1.6160
H -2.1360 1.1489 0.6767
H 0.5032 0.0171 1.8167
H -0.9347 0.5993 2.7738
H -0.7359 2.8564 1.6774
H 1.6173 1.5085 0.1576

19
CO/C=C/[C@H]1C[C@H]1C=O conformer 4, 11.8 kJ/mol
C 3.0056 -0.0055 1.4114
O 1.6604 0.1979 1.8145
C 0.7456 -0.2133 0.9033
C -0.5596 0.0042 1.0641
C -1.5856 -0.4974 0.1150
C -2.4762 0.4363 -0.6316
C -1.4403 -0.3607 -1.3959
C -0.3066 0.3933 -1.9634
O 0.3254 0.0356 -2.9313
H 3.6301 0.3491 2.2240
H 3.2029 -1.0644 1.2378
H 3.2315 0.5588 0.5059
H 1.1406 -0.7344 0.0357
H -0.8975 0.5186 1.9556
H -2.0596 -1.4278 0.4029
H -2.2759 1.4937 -0.5264
H -3.5120 0.1720 -0.7737
H -1.7661 -1.1961 -1.9974
H -0.0629 1.3401 -1.4507

CO/C=C\[C@H]1C[C@@H]1C=O:

{"conformer": "1", "shape": "C1-O2-C3-C4 172°; C3-C4-C5-C6 -32°; C6-C7-C8-O9 -27°", "relative_energy_kj_per_mol": 0.0}
{"conformer": "2", "shape": "C1-O2-C3-C4 177°; C3-C4-C5-C6 -127°; C6-C7-C8-O9 -27°", "relative_energy_kj_per_mol": 1.4}
{"conformer": "3", "shape": "C1-O2-C3-C4 -179°; C3-C4-C5-C6 -137°; C6-C7-C8-O9 -28°", "relative_energy_kj_per_mol": 1.4}
{"conformer": "4", "shape": "C1-O2-C3-C4 179°; C3-C4-C5-C6 32°; C6-C7-C8-O9 -31°", "relative_energy_kj_per_mol": 2.0}
{"conformer": "5", "shape": "C1-O2-C3-C4 176°; C3-C4-C5-C6 40°; C6-C7-C8-O9 147°", "relative_energy_kj_per_mol": 2.8}

19
CO/C=C\[C@H]1C[C@@H]1C=O conformer 1, 0.0 kJ/mol
C 2.3784 1.1175 1.5598
O 1.2658 0.5811 0.8637
C 0.0824 0.7268 1.5222
C -1.0961 0.4309 0.9690
C -1.3562 -0.0550 -0.4016
C -0.5294 0.3318 -1.5798
C -0.4344 -1.0841 -1.0661
C -1.1052 -2.1428 -1.8410
O -2.0685 -1.9519 -2.5516
H 2.4797 0.6563 2.5436
H 3.2574 0.8938 0.9649
H 2.2814 2.1981 1.6730
H 0.1525 1.0812 2.5438
H -1.9568 0.5602 1.6095
H -2.3974 -0.2333 -0.6304
H 0.3302 0.9578 -1.4064
H -1.0505 0.4495 -2.5181
H 0.4528 -1.3600 -0.5182
H -0.6862 -3.1581 -1.7365

19
CO/C=C\[C@H]1C[C@@H]1C=O conformer 2, 1.4 kJ/mol
C -1.3725 0.2722 2.7180
O -0.7308 0.3689 1.4568
C 0.6240 0.3688 1.5260
C 1.3917 0.3939 0.4345
C 0.8606 0.4264 -0.9475
C 1.3060 -0.5773 -1.9494
C -0.0951 -0.6732 -1.3865
C -1.2140 -0.2609 -2.2532
O -1.1100 0.5520 -3.1459
H -2.4399 0.2765 2.5251
H -1.1155 1.1224 3.3515
H -1.0992 -0.6548 3.2245
H 1.0483 0.3484 2.5237
H 2.4624 0.4099 0.5862
H 0.6020 1.3963 -1.3551
H 1.3718 -0.2596 -2.9791
H 2.0041 -1.3360 -1.6287
H -0.3044 -1.4445 -0.6613
H -2.1895 -0.7295 -2.0394

19
CO/C=C\[C@H]1C[C@@H]1C=O conformer 3, 1.4 kJ/mol
C -2.8165 -1.2775 -0.2157
O -1.6050 -0.5452 -0.1284
C -1.2289 -0.2493 1.1404
C -0.1250 0.4549 1.3979
C 0.7638 0.9828 0.3375
C 2.2383 0.8862 0.4748
C 1.5366 -0.0088 -0.5243
C 1.6655 0.3262 -1.9534
O 1.8409 1.4515 -2.3679
H -3.0014 -1.4499 -1.2704
H -2.7304 -2.2357 0.2991
H -3.6450 -0.7094 0.2092
H -1.8734 -0.6223 1.9285
H 0.1092 0.6525 2.4346
H 0.4064 1.8342 -0.2288
H 2.6325 0.4030 1.3564
H 2.8343 1.6788 0.0480
H 1.4174 -1.0535 -0.2798
H 1.5808 -0.5185 -2.6577

19
CO/C=C\[C@H]1C[C@@H]1C=O conformer 4, 2.0 kJ/mol
C -1.0125 1.7831 -2.6376
O -0.3934 1.0108 -1.6225
C -1.0612 -0.1316 -1.3205
C -0.6511 -1.0130 -0.4046
C 0.5596 -0.9204 0.4375
C 1.1168 0.3740 0.8924
C 0.3941 -0.4960 1.9001
C 1.2108 -1.2067 2.8983
O 2.3406 -1.5943 2.6927
H -0.3809 2.6504 -2.7974
H -2.0061 2.1100 -2.3270
H -1.0904 1.2158 -3.5661
H -1.9738 -0.3011 -1.8817
H -1.2748 -1.8890 -0.2854
H 1.2806 -1.7214 0.3299
H 2.1873 0.4286 1.0218
H 0.6166 1.2771 0.5852
H -0.5954 -0.1925 2.2080
H 0.7333 -1.3839 3.8771